**Conformers (calculated, isolated molecules, atoms numbered as in the SMILES, hydrogens last, machine-learned potential, ±0.1 kcal/mol)**

**CN1CCC[C@@H](CC[C@H]2CCCCS2)[C@]1(Br)C(=O)C(F)(F)F**

{"conformer": "1", "shape": "C5-C6-C7-C8 -67°; C6-C7-C8-C9 -61°; C7-C8-C9-C10 -179°; C6-C15-C17-O18 101°; C15-C17-C19-F20 34°", "relative_energy_kcal_per_mol": 0.00}
{"conformer": "2", "shape": "C5-C6-C7-C8 31°; C6-C7-C8-C9 -72°; C7-C8-C9-C10 -167°; C6-C15-C17-O18 117°; C15-C17-C19-F20 -149°; C1 on N2 equatorial; C7 on C6 equatorial; Br16 on C15 axial; C17 on C15 equatorial; C8 on C9 equatorial", "relative_energy_kcal_per_mol": 0.39}
{"conformer": "3", "shape": "C5-C6-C7-C8 -55°; C6-C7-C8-C9 -171°; C7-C8-C9-C10 173°; C6-C15-C17-O18 -131°; C15-C17-C19-F20 23°; C1 on N2 equatorial; C7 on C6 axial; Br16 on C15 equatorial; C17 on C15 axial; C8 on C9 equatorial", "relative_energy_kcal_per_mol": 2.76}
{"conformer": "4", "shape": "C5-C6-C7-C8 -70°; C6-C7-C8-C9 -92°; C7-C8-C9-C10 67°; C6-C15-C17-O18 -55°; C15-C17-C19-F20 56°", "relative_energy_kcal_per_mol": 3.67}
{"conformer": "5", "shape": "C5-C6-C7-C8 -177°; C6-C7-C8-C9 167°; C7-C8-C9-C10 -58°; C6-C15-C17-O18 115°; C15-C17-C19-F20 139°", "relative_energy_kcal_per_mol": 4.30}

**N#CCCC[C@@H](Br)C#N**

{"conformer": "1", "shape": "C2-C3-C4-C5 -60°; C3-C4-C5-C6 -178°; C4-C5-C6-Br7 -66°", "relative_energy_kcal_per_mol": 0.00}
{"conformer": "2", "shape": "C2-C3-C4-C5 58°; C3-C4-C5-C6 176°; C4-C5-C6-Br7 -67°", "relative_energy_kcal_per_mol": 0.14}
{"conformer": "3", "shape": "C2-C3-C4-C5 62°; C3-C4-C5-C6 -179°; C4-C5-C6-Br7 179°", "relative_energy_kcal_per_mol": 0.15}
{"conformer": "4", "shape": "C2-C3-C4-C5 -51°; C3-C4-C5-C6 -55°; C4-C5-C6-Br7 -174°", "relative_energy_kcal_per_mol": 0.25}
{"conformer": "5", "shape": "C2-C3-C4-C5 52°; C3-C4-C5-C6 52°; C4-C5-C6-Br7 56°", "relative_energy_kcal_per_mol": 0.36}

**CC(C)[C@@H]1CC[C@@H]2CC[C@H]21**

{"conformer": "1", "shape": "C1-C2-C4-C5 -62°", "relative_energy_kcal_per_mol": 0.00}
{"conformer": "2", "shape": "C1-C2-C4-C5 -170°", "relative_energy_kcal_per_mol": 1.27}
{"conformer": "3", "shape": "C1-C2-C4-C5 64°", "relative_energy_kcal_per_mol": 1.79}